# Computed bond strengths of Fc1ccc2ccc(-c3ccccc3)nc2c1 (isolated molecules, 298.15 K, from a machine-learned potential, ±0.03 eV)

| bond | radicals formed | bond dissociation enthalpy (eV) |
| --- | --- | --- |
| C-F | [F] + [c]1ccc2ccc(-c3ccccc3)nc2c1 | 5.482 |
| C-C | Fc1ccc2cc[c]nc2c1 + [c]1ccccc1 | 4.921 |
| C-H | Fc1[c]cc2ccc(-c3ccccc3)nc2c1 + [H] | 5.005 |
| C-H | Fc1c[c]c2ccc(-c3ccccc3)nc2c1 + [H] | 4.910 |
| C-H | Fc1ccc2[c]cc(-c3ccccc3)nc2c1 + [H] | 4.875 |
| C-H | Fc1ccc2c[c]c(-c3ccccc3)nc2c1 + [H] | 4.848 |
| C-H | Fc1ccc2ccc(-c3[c]cccc3)nc2c1 + [H] | 4.821 |
| C-H | Fc1ccc2ccc(-c3c[c]ccc3)nc2c1 + [H] | 4.880 |
| C-H | Fc1ccc2ccc(-c3cc[c]cc3)nc2c1 + [H] | 4.894 |
| C-H | Fc1[c]c2nc(-c3ccccc3)ccc2cc1 + [H] | 5.098 |